**Computed bond lengths and angles (gas phase, atoms numbered as in the SMILES, hydrogens last)**

CSC[C@@](N)(C#N)CCl

bond: length (Å)
- C1-S2: 1.805
- S2-C3: 1.804
- C3-C4: 1.533
- C4-N5: 1.454
- C4-C6: 1.483
- C6#N7: 1.157
- C4-C8: 1.531
- C8-Cl9: 1.777

angle: value (degrees)
- C1-S2-C3: 101.5
- S2-C3-C4: 115.2
- C3-C4-N5: 108.8
- C3-C4-C6: 110.4
- C3-C4-C8: 110.2
- N5-C4-C6: 112.0
- N5-C4-C8: 106.1
- C6-C4-C8: 109.3
- C4-C6-N7: 177.0
- C4-C8-Cl9: 112.8

C[Si](C)(C)[C@@](N)(C#N)CC=O

bond: length (Å)
- C1-Si2: 1.862
- Si2-C3: 1.863
- Si2-C4: 1.862
- Si2-C5: 1.925
- C5-N6: 1.466
- C5-C7: 1.474
- C7#N8: 1.159
- C5-C9: 1.529
- C9-C10: 1.507
- C10=O11: 1.206

angle: value (degrees)
- C1-Si2-C3: 111.2
- C1-Si2-C4: 111.6
- C1-Si2-C5: 107.8
- C3-Si2-C4: 110.8
- C3-Si2-C5: 106.9
- C4-Si2-C5: 108.4
- Si2-C5-N6: 108.0
- Si2-C5-C7: 106.5
- Si2-C5-C9: 109.9
- N6-C5-C7: 113.3
- N6-C5-C9: 109.2
- C7-C5-C9: 109.7
- C5-C7-N8: 174.8
- C5-C9-C10: 114.9

C[Si](C)(C)[C@@](N)(C#N)CCl

bond: length (Å)
- C1-Si2: 1.862
- Si2-C3: 1.862
- Si2-C4: 1.861
- Si2-C5: 1.932
- C5-N6: 1.463
- C5-C7: 1.473
- C7#N8: 1.159
- C5-C9: 1.518
- C9-Cl10: 1.793

angle: value (degrees)
- C1-Si2-C3: 111.1
- C1-Si2-C4: 111.8
- C1-Si2-C5: 108.2
- C3-Si2-C4: 111.5
- C3-Si2-C5: 106.2
- C4-Si2-C5: 107.8
- Si2-C5-N6: 107.8
- Si2-C5-C7: 107.2
- Si2-C5-C9: 109.4
- N6-C5-C7: 113.1
- N6-C5-C9: 109.1
- C7-C5-C9: 110.1
- C5-C7-N8: 175.2
- C5-C9-Cl10: 112.0